# Torsional profiles (calculated, isolated molecules, the rest relaxed at each angle, atoms numbered as in the SMILES, hydrogens last, from a machine-learned potential, ±0.1 kcal/mol)

## CBC[SiH3]

{"c1_b2_c3_si4_angle_degrees": 0, "torsional_energy_kcal_per_mol": 4.4}
{"c1_b2_c3_si4_angle_degrees": 30, "torsional_energy_kcal_per_mol": 3.0}
{"c1_b2_c3_si4_angle_degrees": 60, "torsional_energy_kcal_per_mol": 0.9}
{"c1_b2_c3_si4_angle_degrees": 90, "torsional_energy_kcal_per_mol": 0.0}
{"c1_b2_c3_si4_angle_degrees": 120, "torsional_energy_kcal_per_mol": 0.8}
{"c1_b2_c3_si4_angle_degrees": 150, "torsional_energy_kcal_per_mol": 2.7}
{"c1_b2_c3_si4_angle_degrees": 180, "torsional_energy_kcal_per_mol": 4.3}
{"c1_b2_c3_si4_angle_degrees": 210, "torsional_energy_kcal_per_mol": 2.7}
{"c1_b2_c3_si4_angle_degrees": 240, "torsional_energy_kcal_per_mol": 0.8}
{"c1_b2_c3_si4_angle_degrees": 270, "torsional_energy_kcal_per_mol": 0.0}
{"c1_b2_c3_si4_angle_degrees": 300, "torsional_energy_kcal_per_mol": 0.9}
{"c1_b2_c3_si4_angle_degrees": 330, "torsional_energy_kcal_per_mol": 3.0}

## Oc1cc(-c2cccs2)ccn1

{"c3_c4_c5_c6_angle_degrees": 0, "torsional_energy_kcal_per_mol": 0.1}
{"c3_c4_c5_c6_angle_degrees": 30, "torsional_energy_kcal_per_mol": 0.0}
{"c3_c4_c5_c6_angle_degrees": 60, "torsional_energy_kcal_per_mol": 1.5}
{"c3_c4_c5_c6_angle_degrees": 90, "torsional_energy_kcal_per_mol": 3.0}
{"c3_c4_c5_c6_angle_degrees": 120, "torsional_energy_kcal_per_mol": 1.5}
{"c3_c4_c5_c6_angle_degrees": 150, "torsional_energy_kcal_per_mol": 0.0}
{"c3_c4_c5_c6_angle_degrees": 180, "torsional_energy_kcal_per_mol": 0.1}
{"c3_c4_c5_c6_angle_degrees": 210, "torsional_energy_kcal_per_mol": 0.0}
{"c3_c4_c5_c6_angle_degrees": 240, "torsional_energy_kcal_per_mol": 1.5}
{"c3_c4_c5_c6_angle_degrees": 270, "torsional_energy_kcal_per_mol": 3.0}
{"c3_c4_c5_c6_angle_degrees": 300, "torsional_energy_kcal_per_mol": 1.5}
{"c3_c4_c5_c6_angle_degrees": 330, "torsional_energy_kcal_per_mol": 0.0}